## Reaction enthalpies from bond strengths (computed, isolated molecules, 298.15 K, bond dissociation enthalpies in kJ/mol, ±3 kJ/mol)

CN=C(CCc1ccccc1)C(=O)O + ClCl -> O=C(O)Cl + CN=C(Cl)CCc1ccccc1; broken C-C in CN=C(CCc1ccccc1)C(=O)O 381.7, Cl-Cl in ClCl 242.0; formed C-Cl in O=C(O)Cl 352.0, C-Cl in CN=C(Cl)CCc1ccccc1 365.0; ΔH 623.7 - 717.0 = -93.3 kJ/mol